## Computed bond dissociation enthalpies (isolated molecules, 298.15 K, some bonds left out, ±0.4 kcal/mol)

### ON=C(Br)CS

bond  radicals formed                         bond dissociation enthalpy (kcal/mol)
N-O   hydroxyl radical, [OH] + [N]=C(Br)CS    61.5
C-Br  ON=[C]CS + bromine atom, [Br]           76.5
C-C   ON=[C]Br + [CH2]S                       92.7
C-S   [CH2]C(Br)=NO + sulfanyl radical, [SH]  62.2
O-H   [O]N=C(Br)CS + hydrogen atom, [H]       87.0
C-H   ON=C(Br)[CH]S + hydrogen atom, [H]      83.6
S-H   ON=C(Br)C[S] + hydrogen atom, [H]       87.8

### CCC(O)=CC(C)=O

bond  radicals formed                            bond dissociation enthalpy (kcal/mol)
C-C   methyl radical, [CH3] + [CH2]C(O)=CC(C)=O  78.7
C-O   CC[C]=CC(C)=O + hydroxyl radical, [OH]     119.4
C-C   [CH]=C(O)CC + acetyl radical, C[C]=O       109.3
C-C   CCC(O)=C[C]=O + methyl radical, [CH3]      88.8
C-H   [CH2]CC(O)=CC(C)=O + hydrogen atom, [H]    102.1
C-H   C[CH]C(O)=CC(C)=O + hydrogen atom, [H]     86.8
O-H   CCC([O])=CC(C)=O + hydrogen atom, [H]      96.0
C-H   CCC(O)=[C]C(C)=O + hydrogen atom, [H]      116.0
C-H   [CH2]C(=O)C=C(O)CC + hydrogen atom, [H]    96.0

### [N-]=[N+]=NC=CCF

bond  radicals formed                           bond dissociation enthalpy (kcal/mol)
C-N   [N]=[N+]=[N-] + [CH]=CCF                  86.5
C-C   [CH]=CN=[N+]=[N-] + [CH2]F                103.6
C-F   [CH2]C=CN=[N+]=[N-] + fluorine atom, [F]  93.8
C-H   [N-]=[N+]=N[C]=CCF + hydrogen atom, [H]   108.3
C-H   [N-]=[N+]=NC=[C]CF + hydrogen atom, [H]   113.1
C-H   [N-]=[N+]=NC=C[CH]F + hydrogen atom, [H]  81.5